Geometry, calculated (isolated molecules, Å, at the energy minimum)

32
C8H11BClFN4O4S2
O 1.0822 -5.1816 -1.3148
H -1.8231 -0.2207 0.4862
Cl 3.0144 -0.6379 -2.3616
C -0.4038 1.2611 -0.1070
C -0.2724 0.1811 2.7136
C 2.8555 -1.4159 -0.7646
S 1.3009 0.6122 1.9389
H -0.1268 2.2887 0.1507
H -0.0181 2.8504 2.5903
O -1.5003 1.9385 -3.4927
N 0.5057 -0.9883 -0.0638
N 1.8383 -4.0770 -1.1820
H -2.4925 1.4150 0.3827
O -0.6582 1.1492 -1.4894
H -0.1457 0.3456 3.7816
H -1.9692 2.6673 -3.8998
H 1.6580 0.7794 -0.3838
H -0.4987 -0.8694 2.5332
O -1.7960 3.2949 -1.5944
H -1.6700 3.3870 -0.6495
C -1.6257 0.8315 0.6932
C 1.4127 -1.7639 -0.5039
C 1.0171 -3.1524 -0.7783
H 3.2253 -0.7227 -0.0157
N -0.2425 -4.8529 -0.9632
F -2.5791 0.5213 2.8049
C -1.4355 1.0062 2.1877
C 0.8174 0.3990 0.2007
N -0.2702 -3.6464 -0.6460
B -1.3213 2.1415 -2.1619
S -1.3519 2.7657 2.6853
H 3.4735 -2.3066 -0.7767
SMILES: OB(O)O[C@H]1C[C@](F)(S)CS[C@H]1/N=C(\CCl)c1nnon1

32
C8H11BClFN4O4S2
S -0.4455 1.2947 1.7849
H 2.1252 -2.9640 -2.8796
C -0.1392 0.5469 0.1512
C -2.1143 -0.6938 -0.1697
C 2.1986 1.4881 0.0228
O 2.1891 -2.0187 -2.7412
C -2.7985 -1.9933 -0.1777
N -3.0447 -4.0972 -0.0317
H 1.8886 2.1644 -0.7779
C 0.6897 2.6845 1.6424
O 1.5411 -0.3036 -1.3370
F 2.8460 3.4198 1.1625
H 3.2339 1.2104 -0.1706
N -2.1730 -3.2071 0.0450
O 1.0828 -2.6157 -0.7460
S 2.7862 1.3387 2.7477
H 0.6552 3.2141 2.5930
N -0.8820 -0.6995 0.1540
H -0.4672 1.2266 -0.6417
H 0.4349 -2.2758 -0.1162
O -4.2781 -3.4736 -0.3092
H 1.6404 -0.4770 0.7284
B 1.5829 -1.6594 -1.5761
C -2.9381 0.5013 -0.5668
H 4.0071 1.2204 2.2126
H 0.3680 3.3633 0.8520
C 1.3411 0.2334 -0.0463
N -4.0718 -2.1484 -0.3926
C 2.1132 2.2487 1.3326
H -3.9866 0.3422 -0.3395
H -2.5816 1.4011 -0.0779
Cl -2.8033 0.7287 -2.3315
SMILES: OB(O)O[C@H]1C[C@](F)(S)CS[C@@H]1/N=C(\CCl)c1nnon1

32
C8H11BClFN4O4S2
N 0.2503 0.5279 -0.5387
H -0.8237 -2.8746 1.0471
H -2.8062 -1.7095 -1.9170
H -0.0689 -2.0480 -0.3157
H -0.2204 2.3061 -3.1184
C -0.6748 -0.7559 1.3014
C 1.2384 -2.3886 1.3355
O 0.6712 4.6425 0.7155
B -2.6862 -0.8125 -0.2224
N 0.3519 5.1147 -0.5638
H -0.2511 1.3387 1.3662
H -0.6811 -0.7908 2.3900
N 0.7168 3.2962 0.6797
H 0.2584 0.5837 -2.9820
C 2.2679 -1.3249 0.9847
H 0.7504 -4.6465 0.8842
H 2.3935 -1.2900 -0.0956
C 0.4403 2.9855 -0.5555
F 1.1317 -2.4621 2.7191
H -4.2422 0.1763 0.3844
C 0.4539 1.5960 -2.6495
C 0.1752 0.4469 0.9034
O -3.9622 -0.3396 -0.3721
O -2.0213 -0.4939 0.9238
C -0.1353 -2.0763 0.7674
N 0.2187 4.1252 -1.3146
H 3.2237 -1.5712 1.4459
S 1.8854 -3.9603 0.7084
O -2.1623 -1.5851 -1.2177
S 1.8350 0.3121 1.6144
Cl 2.1079 2.0417 -3.1559
C 0.3652 1.6363 -1.1522
SMILES: OB(O)O[C@H]1C[C@@](F)(S)CS[C@H]1/N=C(/CCl)c1nnon1

28
C9H13F3NOP
C 0.5828 -1.6820 -1.5792
O -1.1150 -0.1577 -2.2002
F -3.6576 0.1426 0.5407
H 3.1970 1.2386 1.6704
C 0.4780 -0.0849 1.3326
C 0.1676 -0.0505 2.6818
H -0.7459 0.3803 -0.3521
N -0.6200 0.3816 0.6532
H -1.7488 0.1199 -2.8623
C 2.9757 0.9860 0.6353
C -0.3405 -1.2512 -2.6985
H 2.4816 -0.6521 -1.7728
P 2.0476 -0.6033 0.5863
F -2.8471 2.0853 0.1296
C 1.5617 -0.5678 -1.1913
H 0.2362 -0.9340 -3.5719
H 3.9207 0.8596 0.1059
H -0.0383 -1.9678 -0.7273
C -1.1467 0.4533 2.8187
C -1.6037 0.6954 1.5451
H -0.9968 -2.0730 -2.9899
H 0.8276 -0.3539 3.4766
C -2.9365 1.1406 1.0822
H 2.4119 1.8012 0.1817
H 1.1358 0.4111 -1.4244
H 1.1264 -2.5757 -1.8846
H -1.7000 0.6168 3.7264
F -3.6535 1.6417 2.0879
SMILES: C[P@](CCCO)c1ccc(C(F)(F)F)[nH]1

18
C6H7NO3S
H -1.8198 0.5186 1.5540
C -0.7528 1.5984 -0.8842
H -2.1706 2.0384 2.4289
O 0.4664 -0.3047 0.9067
H -0.2817 0.0908 -2.2794
H -1.2461 2.2517 -1.5956
S -0.6176 2.4058 0.7115
C 0.4720 -0.4388 -0.2927
H 2.6023 -1.7388 0.5126
H -2.9089 1.7617 0.8293
N 2.9593 -4.1885 -1.4441
C 1.8394 -2.2949 -0.0286
H 1.1546 -2.7327 0.6948
O -1.0292 3.8010 0.4461
C 2.4583 -3.3443 -0.8361
C -2.0373 1.5781 1.4529
C -0.2240 0.4290 -1.2549
O 1.1356 -1.4309 -0.9214
SMILES: C[S@](=O)/C=C\C(=O)OCC#N

23
C9H10BrF3
C -0.3657 -0.7452 1.5681
C -0.7812 0.2258 -0.7356
C 0.7919 -1.6857 -0.3752
Br -2.6062 0.7660 -0.2493
H -1.3519 -0.4473 1.9238
H -0.1039 2.2510 -0.9620
C 0.6466 0.3583 1.8477
H -0.0896 -1.6630 2.0857
F 0.3855 -0.2468 -2.7418
C 0.2994 1.6278 1.0781
H -1.2706 -1.7688 -0.1073
F -1.3270 1.0255 -2.9079
H 1.6421 0.0149 1.5568
C -0.4600 -1.0596 0.0637
C 1.8271 -2.2257 -0.6721
C -0.8352 -0.0248 -2.2484
C 0.1931 1.3552 -0.4181
H 1.0606 2.3908 1.2408
H 2.7309 -2.7032 -0.9597
F -1.5868 -1.0848 -2.5489
H 1.1687 1.0417 -0.7981
H 0.6778 0.5637 2.9177
H -0.6457 2.0344 1.4421
SMILES: C#C[C@H]1CCCC[C@@]1(Br)C(F)(F)F